## Reaction energies (calculated, gas phase, 298.15 K, ±0.6 kcal/mol)

reaction: type, heat of reaction (kcal/mol)
NCF + O=C(O)OCCl = O=C(NCF)OCCl + water (O): reverse of the hydrolysis of the C(=O)-N bond, -2.0
O=C(NCF)OCO + hydrogen chloride (Cl) = O=C(NCF)OCCl + water (O): reverse of the exchange of chlorine for hydroxyl, 6.0
O=C(NCF)OC(Cl)Cl + hydrogen chloride (Cl) = O=C(NCF)OCCl + chlorine (ClCl): reverse of the chlorination of a saturated carbon, 28.0
O=C(NC(F)Cl)OCCl + hydrogen chloride (Cl) = O=C(NCF)OCCl + chlorine (ClCl): reverse of the chlorination of a saturated carbon, 29.7
O=C(O)NCF + OCF = O=C(NCF)OCF + water (O): reverse of the hydrolysis of the C(=O)-O bond, 0.1
NCF + O=C(O)OCF = O=C(NCF)OCF + water (O): reverse of the hydrolysis of the C(=O)-N bond, -4.8
O=C(NC(F)Cl)OCF + hydrogen chloride (Cl) = O=C(NCF)OCF + chlorine (ClCl): reverse of the chlorination of a saturated carbon, 28.2
O=C(NCF)OC(F)Cl + hydrogen chloride (Cl) = O=C(NCF)OCF + chlorine (ClCl): reverse of the chlorination of a saturated carbon, 28.0
O=COC(=O)NCF + hydrogen ([H][H]) = O=C(NCF)OCO: reverse of the loss of hydrogen from the alcohol, -15.9
NCF + O=C(O)OCO = O=C(NCF)OCO + water (O): reverse of the hydrolysis of the C(=O)-N bond, -4.7
O=C(O)NCF + OCO = O=C(NCF)OCO + water (O): reverse of the hydrolysis of the C(=O)-O bond, -3.7
O=C(NC(F)Cl)OCO + hydrogen chloride (Cl) = O=C(NCF)OCO + chlorine (ClCl): reverse of the chlorination of a saturated carbon, 28.4
O=C(O)NCF + OCS = O=C(NCF)OCS + water (O): reverse of the hydrolysis of the C(=O)-O bond, -3.1
NCF + O=C(O)OCS = O=C(NCF)OCS + water (O): reverse of the hydrolysis of the C(=O)-N bond, -4.7
O=C(NC(F)Cl)OCS + hydrogen chloride (Cl) = O=C(NCF)OCS + chlorine (ClCl): reverse of the chlorination of a saturated carbon, 28.3
O=C(NCF)OC(S)Cl + hydrogen chloride (Cl) = O=C(NCF)OCS + chlorine (ClCl): reverse of the chlorination of a saturated carbon, 24.1